# Computed deprotonation enthalpies (gas phase, 298.15 K, from a machine-learned potential, ±0.02 eV)

## CCC(=O)OCS

ion formed	atom	deprotonation enthalpy (eV)
CCC(=O)OC[S-]	S	14.973
C[CH-]C(=O)OCS	C	15.835

## CCC(=O)OCS(C)(=O)=O

ion formed	atom	deprotonation enthalpy (eV)
C[CH-]C(=O)OCS(C)(=O)=O	C	15.312
[CH2-]S(=O)(=O)COC(=O)CC	C	15.648
CCC(=O)O[CH-]S(C)(=O)=O	C	15.754